**Enthalpies of isomers, calculated (isolated molecules, 298.15 K, ±1.1 kJ/mol)**

**C11H14N2O4**

{"isomer": "CC(=O)[C@@]1(N)C[C@H]1Cc1ccc(/C(O)=N/O)o1", "relative_enthalpy_kj_per_mol": 0}
{"isomer": "CC(=O)[C@@]1(N)C[C@@H]1Cc1ccc(/C(O)=N/O)o1", "relative_enthalpy_kj_per_mol": 1}
{"isomer": "CC(=O)[C@@]1(N)C[C@H]1Cc1ccc(/C(O)=N\\O)o1", "relative_enthalpy_kj_per_mol": 18}
{"isomer": "CC(=O)[C@@]1(N)C[C@@H]1Cc1ccc(/C(O)=N\\O)o1", "relative_enthalpy_kj_per_mol": 21}

**C18H34NOPS**

{"isomer": "CO[C@@H]1CC[C@](C[C@H]2C[C@@H]3CCCCC[C@@H]3N2)(P(C)C)SC1", "relative_enthalpy_kj_per_mol": 0}
{"isomer": "CO[C@@H]1CC[C@@](C[C@@H]2C[C@H]3CCCCC[C@H]3N2)(P(C)C)SC1", "relative_enthalpy_kj_per_mol": 1}

**C8H14O2**

{"isomer": "CC[C@@H]1C[C@@H](C(C)=O)CO1", "relative_enthalpy_kj_per_mol": 0}
{"isomer": "CC[C@@H]1C[C@H](C(C)=O)CO1", "relative_enthalpy_kj_per_mol": 3}